## Calculated enthalpies of isomers (gas phase, 298.15 K)

### C9H14O2 (±0.2 kcal/mol)

isomer: relative enthalpy (kcal/mol)
- CC(=O)C/C(O)=C/C1CCC1: 0.0
- CC(=O)C/C(O)=C\C1CCC1: 1.7

### C10H13N5O4 (±0.8 kcal/mol)

- CC(=O)NCNc1cc(NC(=O)CC(=O)O)ncn1: 0.0
- Cn1nnc(C(=O)[C@@H](O)c2cc(CCO)[nH]n2)c1O: 80.8
- NC(=O)[C@@]1(C(=O)Nc2onnc2O)CC[C@H]2N[C@H]2C1: 83.8
- CC(C)N(C(=O)COc1onnc1O)c1cnc[nH]1: 104.8
- C[C@@H]1C(/C=N\OC(=O)Nc2ncc([N+](=O)[O-])[nH]2)[C@H]1C: 145.7

### C11H22F3N3O2Si (±0.3 kcal/mol)

- C[Si](C)(C)[C@@H]1NC[C@@H](NN)C[C@@H](C(=O)O)[C@@H]1C(F)(F)F: 0.0
- C[Si](C)(C)[C@@H]1NC[C@@H](NN)C[C@@H](C(=O)O)[C@H]1C(F)(F)F: 0.7
- C[Si](C)(C)[C@@H]1NC[C@@H](NN)C[C@H](C(=O)O)[C@H]1C(F)(F)F: 0.8
- C[Si](C)(C)[C@@H]1NC[C@@H](NN)C[C@H](C(=O)O)[C@@H]1C(F)(F)F: 3.2

### C11H16 (±0.2 kcal/mol)

- C#C[C@H]1CC[C@H](C(=C)C)CC1: 0.0
- C#C[C@H]1CC[C@@H](C(=C)C)CC1: 0.1